Calculated positions (Å), relaxed positions (Å), forces (meV/Å, ±9) and work on the way back, half of force times distance (meV), distorted molecules. Atoms in the order of the SMILES, hydrogens last

# CC(C)/C=C(/O)CF

{"atoms": ["C", "C", "C", "C", "C", "O", "C", "F", "H", "H", "H", "H", "H", "H", "H", "H", "H", "H", "H"],
 "positions": [[0.522, -2.078, 0.41], [-0.173, -0.749, 0.669], [-0.262, -0.475, 2.063], [0.769, 0.306, -0.069], [0.274, 1.251, -0.975], [1.226, 2.146, -1.447], [-0.914, 1.339, -1.495], [-0.989, 1.746, -2.891], [0.58, -2.405, -0.694], [1.524, -2.207, 0.92], [-0.101, -2.794, 0.943], [-1.032, -0.773, 0.076], [-0.805, 0.617, 2.182], [-0.777, -1.077, 2.512], [0.908, -0.326, 2.586], [1.705, 0.309, 0.332], [0.92, 2.324, -2.256], [-1.633, 0.705, -1.314], [-1.36, 2.337, -1.109]],
 "relaxed_positions": [[0.498, -2.115, 0.387], [-0.115, -0.728, 0.573], [-0.26, -0.407, 2.061], [0.736, 0.304, -0.103], [0.348, 1.214, -0.997], [1.25, 2.135, -1.468], [-1.038, 1.422, -1.505], [-0.978, 1.63, -2.887], [0.581, -2.37, -0.668], [1.5, -2.144, 0.82], [-0.104, -2.875, 0.883], [-1.113, -0.734, 0.13], [-0.733, 0.562, 2.212], [-0.857, -1.168, 2.566], [0.721, -0.379, 2.537], [1.78, 0.332, 0.191], [0.943, 2.433, -2.33], [-1.681, 0.566, -1.324], [-1.481, 2.321, -1.078]],
 "forces": [[410.0, -1674.0, -256.0], [4598.0, 691.0, -4293.0], [6306.0, 10715.0, -1070.0], [-5552.0, 478.0, -1191.0], [10602.0, -3472.0, 4382.0], [798.0, -1206.0, 4614.0], [-6132.0, 7834.0, -3395.0], [778.0, -1227.0, 364.0], [-16.0, 726.0, 1763.0], [-877.0, 591.0, -799.0], [-52.0, -612.0, -206.0], [-1945.0, 9.0, -176.0], [1403.0, -2520.0, 46.0], [-5327.0, -6785.0, 5390.0], [-3494.0, -602.0, -1453.0], [2616.0, 561.0, 675.0], [-1323.0, 1657.0, -5107.0], [-3182.0, -3967.0, 691.0], [387.0, -1194.0, 22.0]],
 "work": [[29.0], [347.0], [372.0], [111.0], [408.0], [-32.0], [722.0], [76.0], [36.0], [69.0], [31.0], [74.0], [120.0], [667.0], [378.0], [57.0], [264.0], [349.0], [-14.0]]}

Sum of the work: 4065 meV. Energy above the relaxed shape: 3954 meV

# CC(C)[C@@H](C[C@H]1CO1)C(=O)O

{"atoms": ["C", "C", "C", "C", "C", "C", "C", "O", "C", "O", "O", "H", "H", "H", "H", "H", "H", "H", "H", "H", "H", "H", "H", "H", "H"],
 "positions": [[-1.531, -1.756, -1.15], [-0.739, -0.485, -0.855], [-0.132, 0.062, -2.142], [0.346, -0.77, 0.188], [1.208, 0.453, 0.562], [0.417, 1.647, 1.015], [0.976, 2.993, 0.919], [-0.015, 2.55, -0.013], [-0.055, -1.385, 1.36], [-1.254, -0.894, 1.999], [0.494, -2.289, 2.007], [-0.877, -2.522, -1.571], [-2.316, -1.554, -1.877], [-2.003, -2.159, -0.255], [-1.419, 0.261, -0.438], [0.612, -0.633, -2.539], [0.335, 1.031, -1.99], [-0.909, 0.183, -2.897], [1.017, -1.54, -0.199], [1.811, 0.745, -0.298], [1.901, 0.163, 1.357], [-0.339, 1.465, 1.771], [1.968, 3.121, 0.501], [0.645, 3.761, 1.604], [0.06, -2.531, 2.835]],
 "relaxed_positions": [[-1.531, -1.756, -1.15], [-0.739, -0.485, -0.855], [-0.132, 0.062, -2.142], [0.346, -0.77, 0.188], [1.208, 0.453, 0.562], [0.417, 1.647, 1.015], [0.976, 2.993, 0.919], [-0.015, 2.55, -0.013], [-0.255, -1.303, 1.466], [-1.254, -0.894, 1.999], [0.494, -2.289, 2.007], [-0.877, -2.522, -1.571], [-2.316, -1.554, -1.877], [-2.003, -2.159, -0.255], [-1.419, 0.261, -0.438], [0.612, -0.633, -2.539], [0.335, 1.031, -1.99], [-0.909, 0.183, -2.897], [1.017, -1.54, -0.199], [1.811, 0.745, -0.298], [1.901, 0.163, 1.357], [-0.339, 1.465, 1.771], [1.968, 3.121, 0.501], [0.645, 3.761, 1.604], [0.06, -2.531, 2.835]],
 "forces": [[-22.0, 6.0, 10.0], [-366.0, -120.0, 130.0], [91.0, -33.0, 46.0], [2287.0, 294.0, -2868.0], [206.0, 239.0, 32.0], [-153.0, -29.0, 116.0], [51.0, -35.0, -48.0], [44.0, -4.0, -28.0], [-11786.0, 4472.0, 6473.0], [5797.0, -2169.0, -3315.0], [3798.0, -3398.0, 532.0], [22.0, -19.0, -36.0], [22.0, 4.0, -10.0], [12.0, 54.0, 31.0], [53.0, -65.0, 46.0], [5.0, 0.0, -19.0], [7.0, 23.0, -4.0], [2.0, -16.0, 51.0], [494.0, 225.0, -832.0], [-14.0, -33.0, -9.0], [12.0, 31.0, 0.0], [15.0, -84.0, -25.0], [-14.0, 16.0, -12.0], [2.0, 0.0, 17.0], [-564.0, 641.0, -279.0]],
 "work": [[0.0], [0.0], [0.0], [0.0], [0.0], [0.0], [0.0], [0.0], [1705.0], [0.0], [0.0], [0.0], [0.0], [0.0], [0.0], [0.0], [0.0], [0.0], [0.0], [0.0], [0.0], [0.0], [0.0], [0.0], [0.0]]}

Sum of the work: 1705 meV. Energy above the relaxed shape: 1969 meV

# CS(=O)(=O)CC(=O)/C=C\O

{"atoms": ["C", "S", "O", "O", "C", "C", "O", "C", "C", "O", "H", "H", "H", "H", "H", "H", "H", "H"],
 "positions": [[1.435, 1.871, 0.853], [-0.244, 1.488, 1.225], [-0.269, 0.394, 2.15], [-0.933, 2.706, 1.529], [-0.905, 0.893, -0.327], [-0.273, -0.414, -0.743], [0.795, -0.381, -1.37], [-0.925, -1.642, -0.385], [-0.379, -2.829, -0.757], [0.738, -2.957, -1.444], [1.931, 0.985, 0.469], [1.875, 2.186, 1.796], [1.46, 2.682, 0.13], [-0.686, 1.813, -1.227], [-1.973, 0.802, -0.132], [-1.834, -1.63, 0.193], [-0.842, -3.774, -0.507], [1.067, -2.038, -1.602]],
 "relaxed_positions": [[1.435, 1.871, 0.853], [-0.244, 1.488, 1.225], [-0.269, 0.394, 2.15], [-0.933, 2.706, 1.529], [-0.905, 0.893, -0.327], [-0.273, -0.414, -0.743], [0.795, -0.381, -1.37], [-0.925, -1.642, -0.385], [-0.379, -2.829, -0.757], [0.738, -2.957, -1.444], [1.931, 0.985, 0.469], [1.875, 2.186, 1.796], [1.46, 2.682, 0.13], [-0.722, 1.659, -1.078], [-1.973, 0.802, -0.132], [-1.834, -1.63, 0.193], [-0.842, -3.774, -0.507], [1.067, -2.038, -1.602]],
 "forces": [[27.0, 28.0, 8.0], [15.0, 233.0, -142.0], [-26.0, -53.0, -16.0], [19.0, -50.0, 25.0], [601.0, 2504.0, -2432.0], [68.0, 162.0, -160.0], [27.0, -60.0, 1.0], [-18.0, -3.0, 7.0], [-2.0, 24.0, 15.0], [9.0, 29.0, -7.0], [-1.0, -4.0, -5.0], [-2.0, -7.0, 1.0], [-7.0, -23.0, 17.0], [-689.0, -2850.0, 2789.0], [-1.0, 108.0, -114.0], [-10.0, -8.0, 5.0], [-4.0, -7.0, 3.0], [-6.0, -19.0, 4.0]],
 "work": [[0.0], [0.0], [0.0], [0.0], [0.0], [0.0], [0.0], [0.0], [0.0], [0.0], [0.0], [0.0], [0.0], [440.0], [0.0], [0.0], [0.0], [0.0]]}

Sum of the work: 440 meV. Energy above the relaxed shape: 539 meV